## Calculated effects of one substituent (gas phase, 298.15 K, ±0.5 kcal/mol)

### Bond dissociation enthalpy

| substituent | molecule | product | bond dissociation enthalpy (kcal/mol) |
| --- | --- | --- | --- |
| cyano | N#CCCCCC#N | N#C[CH]CCCC#N + [H] | 92.6 |
| carboxy | N#CCCCCC(=O)O | N#CCCC[CH]C(=O)O + [H] | 94.0 |
| methoxycarbonyl | COC(=O)CCCCC#N | COC(=O)[CH]CCCC#N + [H] | 94.3 |
| carbamoyl | N#CCCCCC(N)=O | N#CCCC[CH]C(N)=O + [H] | 94.4 |
| chloro | N#CCCCCCl | N#CCCC[CH]Cl + [H] | 97.2 |
| 2-hydroxyethyl | N#CCCCCCCO | N#CCCC[CH]CCO + [H] | 97.9 |
| tert-butyl | CC(C)(C)CCCCC#N | CC(C)(C)[CH]CCCC#N + [H] | 99.0 |
| methylsulfonyl | CS(=O)(=O)CCCCC#N | CS(=O)(=O)[CH]CCCC#N + [H] | 99.3 |
| fluoro | N#CCCCCF | N#CCCC[CH]F + [H] | 99.4 |
| allyl | C=CCCCCCC#N | C=CC[CH]CCCC#N + [H] | 99.4 |
| H | CCCCC#N | [CH2]CCCC#N + [H] | 101.4 |
| trifluoromethyl | N#CCCCCC(F)(F)F | N#CCCC[CH]C(F)(F)F + [H] | 101.5 |

| substituent | molecule | product | bond dissociation enthalpy (kcal/mol) |
| --- | --- | --- | --- |
| H | CCCCN[N+](=O)[O-] | [CH2]CC + [CH2]N[N+](=O)[O-] | 84.2 |
| bromo | O=[N+]([O-])NCCCCBr | [CH2]N[N+](=O)[O-] + [CH2]CCBr | 84.2 |
| vinyl | C=CCCCCN[N+](=O)[O-] | [CH2]CCC=C + [CH2]N[N+](=O)[O-] | 84.2 |
| cyano | N#CCCCCN[N+](=O)[O-] | [CH2]CCC#N + [CH2]N[N+](=O)[O-] | 84.6 |
| methoxycarbonyl | COC(=O)CCCCN[N+](=O)[O-] | [CH2]CCC(=O)OC + [CH2]N[N+](=O)[O-] | 85.4 |
| acetoxy | CC(=O)OCCCCN[N+](=O)[O-] | [CH2]CCOC(C)=O + [CH2]N[N+](=O)[O-] | 85.6 |
| aminomethyl | NCCCCCN[N+](=O)[O-] | [CH2]CCCN + [CH2]N[N+](=O)[O-] | 85.6 |
| amino | NCCCCN[N+](=O)[O-] | [CH2]CCN + [CH2]N[N+](=O)[O-] | 88.0 |

### Proton affinity

| substituent | molecule | product | proton affinity (kcal/mol) |
| --- | --- | --- | --- |
| bromo | ClCCSSCBr | ClCCS[SH+]CBr | 185.5 |
| acetyl | CC(=O)CSSCCCl | CC(=O)C[SH+]SCCCl | 192.2 |
| 4-fluorophenyl | Fc1ccc(CSSCCCl)cc1 | Fc1ccc(C[SH+]SCCCl)cc1 | 192.2 |
| H | CSSCCCl | C[SH+]SCCCl | 193.8 |
| 2-oxopropyl | CC(=O)CCSSCCCl | CC(=O)CC[SH+]SCCCl | 196.1 |
| 4-methoxyphenyl | COc1ccc(CSSCCCl)cc1 | COc1ccc(C[SH+]SCCCl)cc1 | 197.2 |